Calculated positions (Å), relaxed positions (Å), forces (eV/Å, ±0.009) and work on the way back, half of force times distance (eV), a distorted molecule. Atoms in the order of the SMILES, hydrogens last

O=[N+]([O-])c1ccc([C@H]2O[C@@H]2[SiH3])cc1

22
positions, relaxed positions, forces, work
O 3.12 -0.10 3.71 3.09 -0.09 3.72 -0.06 0.95 0.02 0.01
N 2.80 0.87 3.01 2.79 0.85 3.00 -0.23 -2.37 -0.71 0.03
O 3.17 2.00 3.14 3.15 2.00 3.17 0.24 0.73 0.45 0.00
C 1.94 0.52 1.84 1.93 0.56 1.85 -0.15 2.36 -0.27 0.05
C 1.59 1.63 1.00 1.58 1.60 1.00 -0.79 -3.17 0.06 0.05
C 0.76 1.30 -0.08 0.76 1.32 -0.09 1.12 2.02 0.50 0.02
C 0.33 0.02 -0.26 0.30 0.03 -0.31 -1.45 -0.30 -1.58 0.06
C -0.61 -0.23 -1.41 -0.60 -0.24 -1.46 1.06 0.13 -1.25 0.04
O -0.79 -1.61 -1.84 -0.77 -1.59 -1.85 0.23 0.75 0.21 0.01
C -1.89 -0.89 -1.25 -1.90 -0.91 -1.25 -0.30 -0.93 1.85 0.01
Si -3.32 -0.60 -2.36 -3.34 -0.62 -2.41 -0.32 0.24 -1.68 0.04
C 0.68 -1.02 0.56 0.67 -1.00 0.55 0.27 -0.16 0.54 -0.01
C 1.49 -0.77 1.65 1.49 -0.74 1.64 0.10 1.20 -0.63 0.02
H 1.94 2.59 1.24 1.95 2.60 1.20 0.39 1.02 0.09 0.01
H 0.49 2.11 -0.79 0.49 2.12 -0.77 -0.02 -0.61 0.43 0.00
H -0.49 0.46 -2.27 -0.52 0.46 -2.29 -0.12 -0.44 0.76 -0.01
H -2.08 -1.25 -0.21 -2.09 -1.23 -0.23 -0.01 0.37 -0.85 0.01
H -4.01 -1.86 -2.71 -4.02 -1.89 -2.70 0.07 -0.13 0.15 0.00
H -4.32 0.30 -1.81 -4.29 0.32 -1.78 -0.09 0.24 0.28 0.01
H -2.79 -0.03 -3.67 -2.80 -0.03 -3.65 -0.17 -0.21 0.70 0.01
H 0.34 -2.00 0.35 0.33 -2.01 0.35 -0.21 -0.50 -0.10 0.00
H 1.80 -1.51 2.31 1.80 -1.52 2.32 0.42 -1.20 1.03 0.01

Sum of the work: 0.37 eV. Energy above the relaxed shape: 0.37 eV